# Electron affinities of radicals, computed (gas phase, 298.15 K, from a machine-learned potential, ±0.5 kcal/mol)

radical: anion; electron affinity (kcal/mol)
C=CC1[CH]C(=O)N(C)C1: C=CC1[CH-]C(=O)N(C)C1; 38.0
C=CC1[CH]C(=O)N(C(N)=O)C1: C=CC1[CH-]C(=O)N(C(N)=O)C1; 52.8
C=CC1[CH]C(=O)N(C=O)C1: C=CC1[CH-]C(=O)N(C=O)C1; 54.8
C=CC1CC(=O)N(C([NH])=O)C1: C=CC1CC(=O)N(C([NH-])=O)C1; 70.3